Calculated positions (Å), a relaxed molecule. Atoms in the order of the SMILES, hydrogens last

O=C(O)C/C=C/C=C\C=C\B(O)O

Angles: O1–C2–O3 123°, O1–C2–C4 126°, O3–C2–C4 112°, C2–C4–C5 112°, C4–C5–C6 123°, C5–C6–C7 123°, C6–C7–C8 126°, C7–C8–C9 126°, C8–C9–C10 124°, C9–C10–B11 125°, C10–B11–O12 124°, C10–B11–O13 118°, O12–B11–O13 118°

Positions:
O1 -2.503 -0.512 -3.993
C2 -2.243 0.599 -3.616
O3 -1.818 1.573 -4.449
C4 -2.335 1.089 -2.194
C5 -0.997 1.516 -1.669
C6 -0.365 0.889 -0.666
C7 0.927 1.313 -0.168
C8 1.629 0.736 0.830
C9 1.231 -0.429 1.595
C10 1.960 -0.942 2.605
B11 1.551 -2.182 3.452
O12 0.469 -2.976 3.189
O13 2.319 -2.497 4.531
H14 -1.767 1.177 -5.328
H15 -3.026 1.934 -2.183
H16 -2.751 0.284 -1.596
H17 -0.530 2.368 -2.149
H18 -0.846 0.033 -0.207
H19 1.355 2.183 -0.652
H20 2.583 1.173 1.102
H21 0.288 -0.894 1.325
H22 2.890 -0.440 2.851
H23 -0.012 -2.723 2.402
H24 1.988 -3.273 4.988